**Bond lengths and angles (calculated, gas phase, atoms numbered as in the SMILES, hydrogens last)**

FC(F)(F)CCCS:

{"bond": "F1-C2", "length_angstrom": 1.340}
{"bond": "C2-F3", "length_angstrom": 1.338}
{"bond": "C2-F4", "length_angstrom": 1.342}
{"bond": "C2-C5", "length_angstrom": 1.501}
{"bond": "C5-C6", "length_angstrom": 1.521}
{"bond": "C6-C7", "length_angstrom": 1.522}
{"bond": "C7-S8", "length_angstrom": 1.815}

{"angle": "F1-C2-F3", "value_degrees": 107.1}
{"angle": "F1-C2-F4", "value_degrees": 106.9}
{"angle": "F1-C2-C5", "value_degrees": 112.1}
{"angle": "F3-C2-F4", "value_degrees": 107.0}
{"angle": "F3-C2-C5", "value_degrees": 111.4}
{"angle": "F4-C2-C5", "value_degrees": 112.0}
{"angle": "C2-C5-C6", "value_degrees": 112.6}
{"angle": "C5-C6-C7", "value_degrees": 112.3}
{"angle": "C6-C7-S8", "value_degrees": 114.6}

C=CCC(=C=O)OC:

{"bond": "C1=C2", "length_angstrom": 1.331}
{"bond": "C2-C3", "length_angstrom": 1.501}
{"bond": "C3-C4", "length_angstrom": 1.500}
{"bond": "C4=C5", "length_angstrom": 1.323}
{"bond": "C5=O6", "length_angstrom": 1.167}
{"bond": "C4-O7", "length_angstrom": 1.384}
{"bond": "O7-C8", "length_angstrom": 1.426}

{"angle": "C1-C2-C3", "value_degrees": 123.8}
{"angle": "C2-C3-C4", "value_degrees": 113.1}
{"angle": "C3-C4-C5", "value_degrees": 122.2}
{"angle": "C3-C4-O7", "value_degrees": 119.6}
{"angle": "C5-C4-O7", "value_degrees": 117.9}
{"angle": "C4-C5-O6", "value_degrees": 179.4}
{"angle": "C4-O7-C8", "value_degrees": 113.6}

O=[N+]([O-])c1ccnc(Cl)n1:

{"bond": "O1=N2", "length_angstrom": 1.224}
{"bond": "N2-O3", "length_angstrom": 1.211}
{"bond": "N2-C4", "length_angstrom": 1.491}
{"bond": "C4:C5", "length_angstrom": 1.380}
{"bond": "C5:C6", "length_angstrom": 1.389}
{"bond": "C6:N7", "length_angstrom": 1.334}
{"bond": "N7:C8", "length_angstrom": 1.327}
{"bond": "C8-Cl9", "length_angstrom": 1.714}
{"bond": "C8:N10", "length_angstrom": 1.327}
{"bond": "N10:C4", "length_angstrom": 1.314}

{"angle": "O1-N2-O3", "value_degrees": 126.5}
{"angle": "O1-N2-C4", "value_degrees": 115.6}
{"angle": "O3-N2-C4", "value_degrees": 117.9}
{"angle": "N2-C4-C5", "value_degrees": 119.2}
{"angle": "N2-C4-N10", "value_degrees": 115.6}
{"angle": "C5-C4-N10", "value_degrees": 125.2}
{"angle": "C4-C5-C6", "value_degrees": 114.3}
{"angle": "C5-C6-N7", "value_degrees": 122.8}
{"angle": "C6-N7-C8", "value_degrees": 115.6}
{"angle": "N7-C8-Cl9", "value_degrees": 116.4}
{"angle": "N7-C8-N10", "value_degrees": 127.6}
{"angle": "Cl9-C8-N10", "value_degrees": 116.0}
{"angle": "C8-N10-C4", "value_degrees": 114.5}